Tautomeric equilibria, computed (isolated molecules, 298.15 K, ±0.5 kcal/mol)

tautomer A,tautomer B,ΔH (A to B) (kcal/mol),ΔG (A to B) (kcal/mol),B at equilibrium (%)
CC(C)OC(=O)CCF,CC(C)OC(O)=CCF,24.8,24.6,<1
CC(=O)OC(CS)=NO,C=C(O)OC(CS)N=O,43.1,43.2,<1
CC(=O)OC(CS)=NO,CC(=O)OC(CS)N=O,14.6,14.5,<1
CC(=O)OC(CS)=NO,C=C(O)OC(CS)=NO,24.0,24.7,<1
CC(=O)NC=NOC(=O)C[Si](C)(C)C,CC(=O)N=CNOC(O)=C[Si](C)(C)C,34.5,35.2,<1
CC(=O)NC=NOC(=O)C[Si](C)(C)C,CC(O)=NC=NOC(O)=C[Si](C)(C)C,33.5,33.5,<1
CC(=O)NC=NOC(=O)C[Si](C)(C)C,C=C(O)NC=NOC(O)=C[Si](C)(C)C,47.6,47.4,<1
CC(=O)NC=NOC(=O)C[Si](C)(C)C,CC(=O)N=CNOC(=O)C[Si](C)(C)C,11.1,11.7,<1
CC(=O)C1CNCNC1,C=C(O)C1CNCNC1,12.0,12.3,<1
CC(=O)C1CNCNC1,CC(O)=C1CNCNC1,13.0,12.7,<1
CS(=O)(=O)c1ccc2ccc(C(N)=O)cc2n1,CS(=O)(=O)c1ccc2ccc(C(=N)O)cc2n1,12.0,12.2,<1
CC(=O)Nc1ccc(CO)[nH]1,C=C(O)NC1=NC(CO)=CC1,28.2,29.1,<1
CC(=O)Nc1ccc(CO)[nH]1,CC(=O)N=C1CC=C(CO)N1,9.7,10.1,<1
CC(=O)Nc1ccc(CO)[nH]1,CC(=O)NC1=NC(CO)=CC1,7.9,7.9,<1
CC(=O)Nc1ccc(CO)[nH]1,CC(O)=NC1=NC(CO)=CC1,13.8,14.6,<1
CC(=O)NC1CCN(Br)C(=O)C1,CC(O)=NC1CCN(Br)C(=O)C1,12.4,12.8,<1
CC(=O)NC1CCN(Br)C(=O)C1,C=C(O)NC1CCN(Br)C(=O)C1,24.7,25.8,<1
CC(=O)NC1CCN(Br)C(=O)C1,CC(=O)NC1C=C(O)N(Br)CC1,18.7,18.7,<1
CC(=O)NC1CCN(Br)C(=O)C1,CC(O)=NC1C=C(O)N(Br)CC1,32.7,33.0,<1
C#CCC(=O)NCC(F)(F)F,C#CC=C(O)NCC(F)(F)F,17.7,17.8,<1
C#CCC(=O)NCC(F)(F)F,C#CCC(O)=NCC(F)(F)F,14.5,14.6,<1
CC(=O)Nc1cccc2cc(Cl)[nH]c12,CC(O)=Nc1cccc2cc(Cl)[nH]c12,11.5,11.7,<1
CC(=O)Nc1cccc2cc(Cl)[nH]c12,C=C(O)Nc1cccc2cc(Cl)[nH]c12,25.1,25.5,<1
CC(=O)N1CCCC1OCc1ccccc1C(=O)O,C=C(O)N1CCCC1OCc1ccccc1C(=O)O,27.0,26.5,<1
CC(=O)OCC(C)(C)N,C=C(O)OCC(C)(C)N,25.7,26.3,<1
CS(=O)(=O)C(O)C(=O)OC[N+](=O)[O-],CS(=O)(=O)C(O)=C(O)OC[N+](=O)[O-],18.2,18.6,<1
CS(=O)(=O)C(O)C(=O)OC[N+](=O)[O-],CS(=O)(=O)C(=O)C(O)OC[N+](=O)[O-],19.2,18.8,<1
CS(=O)(=O)C(O)C(=O)OC[N+](=O)[O-],CS(=O)(=O)C(O)=C(O)OC=[N+]([O-])O,35.9,35.3,<1
CS(=O)(=O)C(O)C(=O)OC[N+](=O)[O-],CS(=O)(=O)C(O)C(=O)OC=[N+]([O-])O,17.6,17.8,<1